**Calculated geometry and vibrations of C=C(C(=O)O)c1ccc(OCC)c(OCc2ncco2)c1, C15H15NO5 (gas phase, Å, at the energy minimum)**

36
C=C(C(=O)O)c1ccc(OCC)c(OCc2ncco2)c1 C15H15NO5
C -2.6006 -0.4372 -2.2934
C -1.3022 -0.2795 -2.5954
C -0.8807 -0.3205 -4.0245
O 0.2587 -0.3683 -4.4154
O -1.9224 -0.3096 -4.8862
C -0.2625 -0.0936 -1.5612
C 0.8602 0.6963 -1.7624
C 1.7750 0.9080 -0.7302
C 1.5836 0.3378 0.5194
O 2.3947 0.4897 1.5932
C 3.5938 1.2377 1.4244
C 4.6782 0.4304 0.7414
C 0.4489 -0.4723 0.7269
O 0.3392 -1.0096 1.9781
C -0.8604 -1.6903 2.2845
C -2.0484 -0.7884 2.3132
N -3.1496 -0.9035 1.6447
C -3.9141 0.1839 2.0541
C -3.2071 0.9004 2.9523
O -2.0040 0.2828 3.1348
C -0.4484 -0.6857 -0.3018
H -3.3329 -0.5950 -3.0686
H -2.9396 -0.4131 -1.2667
H -1.5263 -0.3669 -5.7641
H 1.0383 1.1547 -2.7221
H 2.6391 1.5248 -0.9213
H 3.3832 2.1683 0.8938
H 3.8941 1.4955 2.4372
H 4.3709 0.1048 -0.2500
H 4.9138 -0.4511 1.3339
H 5.5807 1.0328 0.6414
H -0.6933 -2.1138 3.2722
H -1.0671 -2.4994 1.5835
H -4.8999 0.3663 1.6681
H -3.3820 1.7982 3.5129
H -1.3106 -1.3149 -0.1465

Frequencies (harmonic, cm-1): 20, 27, 39, 43, 48, 60, 73, 123, 130, 151, 168, 201, 218, 245, 264, 305, 317, 365, 372, 401, 417, 451, 479, 491, 507, 571, 596, 602, 618, 624, 653, 675, 700, 714, 748, 768, 774, 798, 823, 827, 834, 843, 874, 891, 918, 930, 946, 947, 955, 972, 1030, 1073, 1086, 1113, 1116, 1126, 1140, 1164, 1172, 1176, 1199, 1235, 1272, 1284, 1298, 1302, 1319, 1326, 1358, 1384, 1402, 1406, 1412, 1424, 1451, 1471, 1494, 1505, 1512, 1530, 1559, 1560, 1617, 1625, 1652, 1661, 1792, 3046, 3049, 3065, 3111, 3127, 3128, 3142, 3160, 3214, 3222, 3230, 3264, 3276, 3308, 3782
Zero-point energy: 7.680 eV
Entropy at 298.15 K (vibrations below 60 cm^-1 counted as 60): 601.3 J/(mol K)
Rotational constants (GHz): 0.307, 0.259, 0.152